**Vibrations, calculated (gas phase, harmonic)**

**C#C[C@@H](C=C)O/C=C\OC(C)=O, C9H10O3**

Harmonic vibrations (cm^-1): 6, 29, 58, 64, 74, 105, 140, 155, 210, 217, 248, 355, 400, 438, 518, 552, 576, 605, 635, 653, 664, 682, 733, 748, 880, 904, 944, 963, 992, 1003, 1018, 1050, 1071, 1117, 1138, 1156, 1263, 1294, 1318, 1339, 1372, 1404, 1419, 1452, 1480, 1487, 1699, 1752, 1814, 2176, 2999, 3068, 3143, 3157, 3184, 3185, 3198, 3252, 3263, 3461
Zero-point energy: 4.605 eV
Entropy at 298.15 K (vibrations below 60 cm^-1 counted as 60): 491.1 J/(mol K)
Rotational constants (GHz): 2.041, 0.374, 0.335

**C#C[C@@H](C=C)O/C=C\c1ccco1, C11H10O2**

Harmonic vibrations (cm^-1): 19, 42, 73, 86, 94, 163, 186, 207, 240, 297, 334, 452, 488, 540, 571, 608, 624, 651, 665, 681, 684, 737, 750, 802, 822, 880, 900, 912, 930, 948, 957, 1004, 1010, 1030, 1047, 1104, 1116, 1167, 1175, 1230, 1261, 1283, 1314, 1326, 1357, 1407, 1448, 1453, 1537, 1618, 1697, 1709, 2174, 2997, 3164, 3183, 3184, 3222, 3261, 3261, 3286, 3293, 3460
Zero-point energy: 4.843 eV
Entropy at 298.15 K (vibrations below 60 cm^-1 counted as 60): 468.1 J/(mol K)
Rotational constants (GHz): 1.547, 0.422, 0.367